Calculated proton affinities (gas phase, 298.15 K, ±2 kJ/mol)

Cc1ccc(CC(=O)CC(O)B(O)O)cc1

| ion formed | atom | proton affinity (kJ/mol) |
| --- | --- | --- |
| Cc1ccc(CC(=[OH+])CC(O)B(O)O)cc1 | O | 885.8 |
| Cc1ccc(CC(=O)CC([OH2+])B(O)O)cc1 | O | 848.1 |
| Cc1ccc(CC(=O)CC(O)B(O)[OH2+])cc1 | O | 810.3 |

CN(C)C(=O)CCF

| ion formed | atom | proton affinity (kJ/mol) |
| --- | --- | --- |
| CN(C)C(=[OH+])CCF | O | 914.4 |

COC(=O)c1ccc2cnncc2c1

| ion formed | atom | proton affinity (kJ/mol) |
| --- | --- | --- |
| COC(=O)c1ccc2cn[nH+]cc2c1 | N | 945.9 |
| COC(=O)c1ccc2c[nH+]ncc2c1 | N | 944.4 |
| COC(=[OH+])c1ccc2cnncc2c1 | O | 812.3 |
| C[OH+]C(=O)c1ccc2cnncc2c1 | O | 720.7 |

CCC(C)C(=O)OO

| ion formed | atom | proton affinity (kJ/mol) |
| --- | --- | --- |
| CCC(C)C(=[OH+])OO | O | 802.6 |

CSc1cc(S(C)(=O)=O)on1

| ion formed | atom | proton affinity (kJ/mol) |
| --- | --- | --- |
| CSc1cc(S(C)(=O)=O)o[nH+]1 | N | 841.8 |
| CSc1cc(S(C)(=O)=[OH+])on1 | O | 788.8 |
| C[SH+]c1cc(S(C)(=O)=O)on1 | S | 762.8 |

CSCOC(=O)NCCN

| ion formed | atom | proton affinity (kJ/mol) |
| --- | --- | --- |
| CSCOC(=O)NCC[NH3+] | N | 972.7 |
| C[SH+]COC(=O)NCCN | S | 858.7 |